**Calculated electron affinities of radicals (gas phase, 298.15 K, ±0.02 eV)**

radical,anion,electron affinity (eV)
COc1ccc2cccc([NH])c2c1,COc1ccc2cccc([NH-])c2c1,1.729
COc1ccc2cccc([O])c2c1,COc1ccc2cccc([O-])c2c1,2.228